## Isomers of C10H14N8S (computed, gas phase, 298.15 K, from a machine-learned potential, ±0.8 kcal/mol)

| isomer | enthalpy above the lowest of these (kcal/mol) |
| --- | --- |
| CN(Cc1ncnc2c1CCS2)c1nn[nH]c1NN | 31.3 |
| c1cnc(N[C@@H]2CNCN2CNc2ncsn2)cn1 | 0.0 |